# Conformers (computed, isolated molecules, atoms numbered as in the SMILES, hydrogens last, machine-learned potential, ±0.4 kJ/mol)

## OCCc1cncc2[nH]ccc12

| conformer | shape | energy above the lowest (kJ/mol) |
| --- | --- | --- |
| 1 | H13-O1-C2-C3 60°; O1-C2-C3-C4 -64°; C2-C3-C4-C5 -93° | 0.00 |
| 2 | H13-O1-C2-C3 -65°; O1-C2-C3-C4 -174°; C2-C3-C4-C5 -100° | 4.58 |
| 3 | H13-O1-C2-C3 65°; O1-C2-C3-C4 -180°; C2-C3-C4-C5 -100° | 5.88 |
| 4 | H13-O1-C2-C3 -169°; O1-C2-C3-C4 69°; C2-C3-C4-C5 97° | 6.61 |
| 5 | H13-O1-C2-C3 -169°; O1-C2-C3-C4 68°; C2-C3-C4-C5 -102° | 7.90 |

## C=CCN/C=C\c1ccc([N+](=O)[O-])cc1

| conformer | shape | energy above the lowest (kJ/mol) |
| --- | --- | --- |
| 1 | C1-C2-C3-N4 1°; C2-C3-N4-C5 -76°; C3-N4-C5-C6 157°; C5-C6-C7-C8 -150°; C9-C10-N11-O12 0° | 0.00 |
| 2 | C1-C2-C3-N4 -119°; C2-C3-N4-C5 -167°; C3-N4-C5-C6 -157°; C5-C6-C7-C8 152°; C9-C10-N11-O12 -180° | 2.08 |
| 3 | C1-C2-C3-N4 -122°; C2-C3-N4-C5 -79°; C3-N4-C5-C6 156°; C5-C6-C7-C8 -151°; C9-C10-N11-O12 -179° | 2.56 |
| 4 | C1-C2-C3-N4 -124°; C2-C3-N4-C5 68°; C3-N4-C5-C6 159°; C5-C6-C7-C8 -153°; C9-C10-N11-O12 0° | 2.90 |
| 5 | C1-C2-C3-N4 -121°; C2-C3-N4-C5 65°; C3-N4-C5-C6 -159°; C5-C6-C7-C8 151°; C9-C10-N11-O12 -179° | 3.75 |

## CCOC#Cc1cc[nH]c1O

| conformer | shape | energy above the lowest (kJ/mol) |
| --- | --- | --- |
| 1 | C1-C2-O3-C4 -69°; N9-C10-O11-H20 -178° | 0.00 |
| 2 | C1-C2-O3-C4 178°; N9-C10-O11-H20 178° | 0.11 |
| 3 | C1-C2-O3-C4 -68°; N9-C10-O11-H20 180° | 4.72 |
| 4 | C1-C2-O3-C4 180°; N9-C10-O11-H20 -180° | 4.73 |

## C#CCO[SiH2]c1ccncc1

| conformer | shape | energy above the lowest (kJ/mol) |
| --- | --- | --- |
| 1 | C2-C3-O4-Si5 55°; C3-O4-Si5-C6 46°; O4-Si5-C6-C7 -101° | 0.00 |
| 2 | C2-C3-O4-Si5 67°; C3-O4-Si5-C6 -74°; O4-Si5-C6-C7 -56° | 2.10 |
| 3 | C2-C3-O4-Si5 170°; C3-O4-Si5-C6 -59°; O4-Si5-C6-C7 135° | 5.00 |
| 4 | C2-C3-O4-Si5 -76°; C3-O4-Si5-C6 173°; O4-Si5-C6-C7 -37° | 5.21 |
| 5 | C2-C3-O4-Si5 180°; C3-O4-Si5-C6 -180°; O4-Si5-C6-C7 0° | 6.77 |

## NC(=O)[C@]1(CF)C[C@@H](OC(F)(F)F)CCO1

| conformer | shape | energy above the lowest (kJ/mol) |
| --- | --- | --- |
| 1 | H17-N1-C2-O3 -167°; N1-C2-C4-C5 -89°; C2-C4-C5-F6 57°; C7-C8-O9-C10 -138°; C8-O9-C10-F11 -57°; C2 on C4 axial; C5 on C4 equatorial; O9 on C8 equatorial | 0.00 |
| 2 | H17-N1-C2-O3 -12°; N1-C2-C4-C5 -90°; C2-C4-C5-F6 57°; C7-C8-O9-C10 -172°; C8-O9-C10-F11 -76°; C2 on C4 axial; C5 on C4 equatorial; O9 on C8 equatorial | 2.37 |
| 3 | H17-N1-C2-O3 173°; N1-C2-C4-C5 -82°; C2-C4-C5-F6 -174°; C7-C8-O9-C10 -104°; C8-O9-C10-F11 -64°; C2 on C4 axial; C5 on C4 equatorial; O9 on C8 equatorial | 3.69 |
| 4 | H17-N1-C2-O3 4°; N1-C2-C4-C5 -72°; C2-C4-C5-F6 -61°; C7-C8-O9-C10 -104°; C8-O9-C10-F11 57°; C2 on C4 axial; C5 on C4 equatorial; O9 on C8 equatorial | 7.57 |

## OCC[C@H]1CC[C@H](S)N[C@H](Oc2nnon2)C1

| conformer | shape | energy above the lowest (kJ/mol) |
| --- | --- | --- |
| 1 | H18-O1-C2-C3 -63°; O1-C2-C3-C4 -178°; C2-C3-C4-C5 160°; C6-C7-S8-H29 -60°; N9-C10-O11-C12 66° | 0.00 |
| 2 | H18-O1-C2-C3 -178°; O1-C2-C3-C4 -56°; C2-C3-C4-C5 177°; C6-C7-S8-H29 30°; N9-C10-O11-C12 62° | 2.10 |
| 3 | H18-O1-C2-C3 -180°; O1-C2-C3-C4 -56°; C2-C3-C4-C5 178°; C6-C7-S8-H29 179°; N9-C10-O11-C12 -54° | 7.05 |
| 4 | H18-O1-C2-C3 -67°; O1-C2-C3-C4 -57°; C2-C3-C4-C5 171°; C6-C7-S8-H29 51°; N9-C10-O11-C12 154° | 9.37 |
| 5 | H18-O1-C2-C3 -65°; O1-C2-C3-C4 -56°; C2-C3-C4-C5 179°; C6-C7-S8-H29 -61°; N9-C10-O11-C12 161° | 10.50 |